**Computed electron affinities of radicals (gas phase, 298.15 K, machine-learned potential, ±2 kJ/mol)**

radical,anion,electron affinity (kJ/mol)
[C]#CCC(=O)CN(C)C,[C-]#CCC(=O)CN(C)C,314
C#C[CH]C(=O)CN(C)C,C#C[CH-]C(=O)CN(C)C,204
C#CCC(=O)[CH]N(C)C,C#CCC(=O)[CH-]N(C)C,126
[CH2]C(=O)c1cccc(C=CCBr)c1,[CH2-]C(=O)c1cccc(C=CCBr)c1,218
[C]#Cc1cccc(C(=C)C)c1,[C-]#Cc1cccc(C(=C)C)c1,311
[CH2]C(=O)NCC(C)(C)c1cnccc1[Si](C)(C)C,[CH2-]C(=O)NCC(C)(C)c1cnccc1[Si](C)(C)C,166
CC(=O)[N]CC(C)(C)c1cnccc1[Si](C)(C)C,CC(=O)[N-]CC(C)(C)c1cnccc1[Si](C)(C)C,296